## Deprotonation enthalpies, computed (isolated molecules, 298.15 K, machine-learned potential, ±0.5 kcal/mol)

### CN(C)COCC#N

ion formed	atom	deprotonation enthalpy (kcal/mol)
CN(C)CO[CH-]C#N	C	372.4

### CN(C)COCC(=O)O

ion formed	atom	deprotonation enthalpy (kcal/mol)
CN(C)COCC(=O)[O-]	O	340.5
CN(C)CO[CH-]C(=O)O	C	367.6